Computed bond strengths (gas phase, 298.15 K, machine-learned potential, ±1.8 kJ/mol):

**NCCCCN**

{"bond": "N-H", "radicals_formed": "[NH]CCCCN + hydrogen atom, [H]", "bond_dissociation_enthalpy_kj_per_mol": 414}
{"bond": "C-H", "radicals_formed": "NC[CH]CCN + hydrogen atom, [H]", "bond_dissociation_enthalpy_kj_per_mol": 412}
{"bond": "C-H", "radicals_formed": "N[CH]CCCN + hydrogen atom, [H]", "bond_dissociation_enthalpy_kj_per_mol": 381}
{"bond": "C-C", "radicals_formed": "[CH2]CN + [CH2]CN", "bond_dissociation_enthalpy_kj_per_mol": 372}
{"bond": "C-N", "radicals_formed": "amino radical, [NH2] + [CH2]CCCN", "bond_dissociation_enthalpy_kj_per_mol": 357}
{"bond": "C-C", "radicals_formed": "[CH2]N + [CH2]CCN", "bond_dissociation_enthalpy_kj_per_mol": 341}

**NCCCCc1ccccc1**

{"bond": "C-H", "radicals_formed": "NCCCCc1cc[c]cc1 + hydrogen atom, [H]", "bond_dissociation_enthalpy_kj_per_mol": 472}
{"bond": "C-H", "radicals_formed": "NCCCCc1c[c]ccc1 + hydrogen atom, [H]", "bond_dissociation_enthalpy_kj_per_mol": 470}
{"bond": "C-H", "radicals_formed": "NCCCCc1[c]cccc1 + hydrogen atom, [H]", "bond_dissociation_enthalpy_kj_per_mol": 470}
{"bond": "C-C", "radicals_formed": "[CH2]CCCN + phenyl radical, [c]1ccccc1", "bond_dissociation_enthalpy_kj_per_mol": 430}
{"bond": "C-H", "radicals_formed": "NC[CH]CCc1ccccc1 + hydrogen atom, [H]", "bond_dissociation_enthalpy_kj_per_mol": 416}
{"bond": "N-H", "radicals_formed": "[NH]CCCCc1ccccc1 + hydrogen atom, [H]", "bond_dissociation_enthalpy_kj_per_mol": 415}
{"bond": "C-H", "radicals_formed": "NCC[CH]Cc1ccccc1 + hydrogen atom, [H]", "bond_dissociation_enthalpy_kj_per_mol": 413}
{"bond": "C-H", "radicals_formed": "N[CH]CCCc1ccccc1 + hydrogen atom, [H]", "bond_dissociation_enthalpy_kj_per_mol": 384}
{"bond": "C-C", "radicals_formed": "[CH2]CN + [CH2]Cc1ccccc1", "bond_dissociation_enthalpy_kj_per_mol": 375}
{"bond": "C-H", "radicals_formed": "NCCC[CH]c1ccccc1 + hydrogen atom, [H]", "bond_dissociation_enthalpy_kj_per_mol": 368}
{"bond": "C-N", "radicals_formed": "amino radical, [NH2] + [CH2]CCCc1ccccc1", "bond_dissociation_enthalpy_kj_per_mol": 356}
{"bond": "C-C", "radicals_formed": "[CH2]N + [CH2]CCc1ccccc1", "bond_dissociation_enthalpy_kj_per_mol": 343}
{"bond": "C-C", "radicals_formed": "[CH2]CCN + benzyl radical, [CH2]c1ccccc1", "bond_dissociation_enthalpy_kj_per_mol": 323}

**NCCCF**

{"bond": "C-F", "radicals_formed": "[CH2]CCN + fluorine atom, [F]", "bond_dissociation_enthalpy_kj_per_mol": 475}
{"bond": "C-H", "radicals_formed": "NC[CH]CF + hydrogen atom, [H]", "bond_dissociation_enthalpy_kj_per_mol": 420}
{"bond": "C-H", "radicals_formed": "NCC[CH]F + hydrogen atom, [H]", "bond_dissociation_enthalpy_kj_per_mol": 417}
{"bond": "N-H", "radicals_formed": "[NH]CCCF + hydrogen atom, [H]", "bond_dissociation_enthalpy_kj_per_mol": 415}
{"bond": "C-C", "radicals_formed": "[CH2]CN + [CH2]F", "bond_dissociation_enthalpy_kj_per_mol": 387}
{"bond": "C-H", "radicals_formed": "N[CH]CCF + hydrogen atom, [H]", "bond_dissociation_enthalpy_kj_per_mol": 382}
{"bond": "C-N", "radicals_formed": "amino radical, [NH2] + [CH2]CCF", "bond_dissociation_enthalpy_kj_per_mol": 360}
{"bond": "C-C", "radicals_formed": "[CH2]N + [CH2]CF", "bond_dissociation_enthalpy_kj_per_mol": 349}

**NCCCN**

{"bond": "C-H", "radicals_formed": "NC[CH]CN + hydrogen atom, [H]", "bond_dissociation_enthalpy_kj_per_mol": 418}
{"bond": "N-H", "radicals_formed": "[NH]CCCN + hydrogen atom, [H]", "bond_dissociation_enthalpy_kj_per_mol": 416}
{"bond": "C-H", "radicals_formed": "N[CH]CCN + hydrogen atom, [H]", "bond_dissociation_enthalpy_kj_per_mol": 386}
{"bond": "C-N", "radicals_formed": "amino radical, [NH2] + [CH2]CCN", "bond_dissociation_enthalpy_kj_per_mol": 359}
{"bond": "C-C", "radicals_formed": "[CH2]N + [CH2]CN", "bond_dissociation_enthalpy_kj_per_mol": 346}

**NCCCO**

{"bond": "O-H", "radicals_formed": "NCCC[O] + hydrogen atom, [H]", "bond_dissociation_enthalpy_kj_per_mol": 447}
{"bond": "C-H", "radicals_formed": "NC[CH]CO + hydrogen atom, [H]", "bond_dissociation_enthalpy_kj_per_mol": 422}
{"bond": "N-H", "radicals_formed": "[NH]CCCO + hydrogen atom, [H]", "bond_dissociation_enthalpy_kj_per_mol": 420}
{"bond": "C-O", "radicals_formed": "[CH2]CCN + hydroxyl radical, [OH]", "bond_dissociation_enthalpy_kj_per_mol": 406}
{"bond": "C-H", "radicals_formed": "N[CH]CCO + hydrogen atom, [H]", "bond_dissociation_enthalpy_kj_per_mol": 392}
{"bond": "C-H", "radicals_formed": "NCC[CH]O + hydrogen atom, [H]", "bond_dissociation_enthalpy_kj_per_mol": 389}
{"bond": "C-C", "radicals_formed": "[CH2]CN + [CH2]O", "bond_dissociation_enthalpy_kj_per_mol": 374}
{"bond": "C-N", "radicals_formed": "amino radical, [NH2] + [CH2]CCO", "bond_dissociation_enthalpy_kj_per_mol": 370}
{"bond": "C-C", "radicals_formed": "[CH2]N + [CH2]CO", "bond_dissociation_enthalpy_kj_per_mol": 356}

**NCCC[N+](=O)[O-]**

{"bond": "N-H", "radicals_formed": "[NH]CCC[N+](=O)[O-] + hydrogen atom, [H]", "bond_dissociation_enthalpy_kj_per_mol": 419}
{"bond": "C-H", "radicals_formed": "NC[CH]C[N+](=O)[O-] + hydrogen atom, [H]", "bond_dissociation_enthalpy_kj_per_mol": 416}
{"bond": "C-H", "radicals_formed": "NCC[CH][N+](=O)[O-] + hydrogen atom, [H]", "bond_dissociation_enthalpy_kj_per_mol": 407}
{"bond": "C-H", "radicals_formed": "N[CH]CC[N+](=O)[O-] + hydrogen atom, [H]", "bond_dissociation_enthalpy_kj_per_mol": 387}
{"bond": "C-C", "radicals_formed": "[CH2]CN + [CH2][N+](=O)[O-]", "bond_dissociation_enthalpy_kj_per_mol": 386}
{"bond": "C-N", "radicals_formed": "amino radical, [NH2] + [CH2]CC[N+](=O)[O-]", "bond_dissociation_enthalpy_kj_per_mol": 364}
{"bond": "C-C", "radicals_formed": "[CH2]N + [CH2]C[N+](=O)[O-]", "bond_dissociation_enthalpy_kj_per_mol": 355}
{"bond": "C-N", "radicals_formed": "[CH2]CCN + O=[N+][O-]", "bond_dissociation_enthalpy_kj_per_mol": 265}

**NCCCc1ccc([N+](=O)[O-])cc1**

{"bond": "C-H", "radicals_formed": "NCCCc1c[c]c([N+](=O)[O-])cc1 + hydrogen atom, [H]", "bond_dissociation_enthalpy_kj_per_mol": 482}
{"bond": "C-H", "radicals_formed": "NCCCc1[c]cc([N+](=O)[O-])cc1 + hydrogen atom, [H]", "bond_dissociation_enthalpy_kj_per_mol": 477}
{"bond": "C-C", "radicals_formed": "[CH2]CCN + O=[N+]([O-])c1cc[c]cc1", "bond_dissociation_enthalpy_kj_per_mol": 439}
{"bond": "N-H", "radicals_formed": "[NH]CCCc1ccc([N+](=O)[O-])cc1 + hydrogen atom, [H]", "bond_dissociation_enthalpy_kj_per_mol": 417}
{"bond": "C-H", "radicals_formed": "NC[CH]Cc1ccc([N+](=O)[O-])cc1 + hydrogen atom, [H]", "bond_dissociation_enthalpy_kj_per_mol": 416}
{"bond": "C-H", "radicals_formed": "N[CH]CCc1ccc([N+](=O)[O-])cc1 + hydrogen atom, [H]", "bond_dissociation_enthalpy_kj_per_mol": 385}
{"bond": "C-H", "radicals_formed": "NCC[CH]c1ccc([N+](=O)[O-])cc1 + hydrogen atom, [H]", "bond_dissociation_enthalpy_kj_per_mol": 365}
{"bond": "C-N", "radicals_formed": "amino radical, [NH2] + [CH2]CCc1ccc([N+](=O)[O-])cc1", "bond_dissociation_enthalpy_kj_per_mol": 362}
{"bond": "C-C", "radicals_formed": "[CH2]N + [CH2]Cc1ccc([N+](=O)[O-])cc1", "bond_dissociation_enthalpy_kj_per_mol": 350}
{"bond": "C-C", "radicals_formed": "[CH2]CN + [CH2]c1ccc([N+](=O)[O-])cc1", "bond_dissociation_enthalpy_kj_per_mol": 327}
{"bond": "C-N", "radicals_formed": "NCCCc1cc[c]cc1 + O=[N+][O-]", "bond_dissociation_enthalpy_kj_per_mol": 313}

**NCCCc1ccccc1**

{"bond": "C-H", "radicals_formed": "NCCCc1cc[c]cc1 + hydrogen atom, [H]", "bond_dissociation_enthalpy_kj_per_mol": 472}
{"bond": "C-H", "radicals_formed": "NCCCc1[c]cccc1 + hydrogen atom, [H]", "bond_dissociation_enthalpy_kj_per_mol": 471}
{"bond": "C-H", "radicals_formed": "NCCCc1c[c]ccc1 + hydrogen atom, [H]", "bond_dissociation_enthalpy_kj_per_mol": 470}
{"bond": "C-C", "radicals_formed": "[CH2]CCN + phenyl radical, [c]1ccccc1", "bond_dissociation_enthalpy_kj_per_mol": 432}
{"bond": "C-H", "radicals_formed": "NC[CH]Cc1ccccc1 + hydrogen atom, [H]", "bond_dissociation_enthalpy_kj_per_mol": 420}
{"bond": "N-H", "radicals_formed": "[NH]CCCc1ccccc1 + hydrogen atom, [H]", "bond_dissociation_enthalpy_kj_per_mol": 416}
{"bond": "C-H", "radicals_formed": "N[CH]CCc1ccccc1 + hydrogen atom, [H]", "bond_dissociation_enthalpy_kj_per_mol": 385}
{"bond": "C-H", "radicals_formed": "NCC[CH]c1ccccc1 + hydrogen atom, [H]", "bond_dissociation_enthalpy_kj_per_mol": 370}
{"bond": "C-N", "radicals_formed": "amino radical, [NH2] + [CH2]CCc1ccccc1", "bond_dissociation_enthalpy_kj_per_mol": 360}
{"bond": "C-C", "radicals_formed": "[CH2]N + [CH2]Cc1ccccc1", "bond_dissociation_enthalpy_kj_per_mol": 347}
{"bond": "C-C", "radicals_formed": "[CH2]CN + benzyl radical, [CH2]c1ccccc1", "bond_dissociation_enthalpy_kj_per_mol": 326}